## Enthalpies of homolysis (calculated, gas phase, 298.15 K, from a machine-learned potential, ±0.5 kcal/mol)

### C#CC(=C)C=CC(=C)C

bond: radicals formed, enthalpy of homolysis (kcal/mol)
C-C: [C]#C + C=[C]C=CC(=C)C, 125.7
C-C: C#C[C]=C + [CH]=CC(=C)C, 107.4
C-C: [CH]=CC(=C)C#C + C=[C]C, 115.9
C-C: C#CC(=C)C=C[C]=C + [CH3] (methyl radical), 87.6
C-H: [C]#CC(=C)C=CC(=C)C + [H] (hydrogen atom), 131.0
C-H: [CH]=C(C#C)C=CC(=C)C + [H] (hydrogen atom), 113.5
C-H: C#CC(=C)[C]=CC(=C)C + [H] (hydrogen atom), 105.4
C-H: C#CC(=C)C=[C]C(=C)C + [H] (hydrogen atom), 105.1
C-H: [CH]=C(C)C=CC(=C)C#C + [H] (hydrogen atom), 112.8
C-H: C#CC(=C)C=CC([CH2])=C + [H] (hydrogen atom), 91.0

### C#CCC(=C)C=CS

C-C: [C]#C + [CH2]C(=C)C=CS, 113.3
C-C: C#C[CH2] + C=[C]C=CS, 76.5
C-C: C#CC[C]=C + [CH]=CS, 115.0
C-S: [CH]=CC(=C)CC#C + [SH] (sulfanyl radical), 86.5
C-H: [C]#CCC(=C)C=CS + [H] (hydrogen atom), 133.5
C-H: C#C[CH]C(=C)C=CS + [H] (hydrogen atom), 81.7
C-H: [CH]=C(C=CS)CC#C + [H] (hydrogen atom), 113.0
C-H: C#CCC(=C)[C]=CS + [H] (hydrogen atom), 103.7
C-H: C#CCC(=C)C=[C]S + [H] (hydrogen atom), 104.0
S-H: C#CCC(=C)C=C[S] + [H] (hydrogen atom), 77.6

### C#CCC=CC(=C)CN

C-C: [C]#C + [CH2]C=CC(=C)CN, 105.4
C-C: C#C[CH2] + [CH]=CC(=C)CN, 89.0
C-C: [CH]=CCC#C + C=[C]CN, 113.7
C-C: C#CCC=C[C]=C + [CH2]N, 83.9
C-N: C#CCC=CC([CH2])=C + [NH2] (amino radical), 73.5
C-H: [C]#CCC=CC(=C)CN + [H] (hydrogen atom), 133.0
C-H: C#C[CH]C=CC(=C)CN + [H] (hydrogen atom), 75.0
C-H: C#CC[C]=CC(=C)CN + [H] (hydrogen atom), 108.8
C-H: C#CCC=[C]C(=C)CN + [H] (hydrogen atom), 102.6
C-H: [CH]=C(C=CCC#C)CN + [H] (hydrogen atom), 112.3
C-H: C#CCC=CC(=C)[CH]N + [H] (hydrogen atom), 80.0
N-H: C#CCC=CC(=C)C[NH] + [H] (hydrogen atom), 99.7

### C=C(C#CC)C=CF

C-C: C=[C]C=CF + [C]#CC, 129.1
C-C: [C]#CC(=C)C=CF + [CH3] (methyl radical), 124.2
C-C: C=[C]C#CC + [CH]=CF, 108.7
C-F: [CH]=CC(=C)C#CC + [F] (fluorine atom), 124.8
C-H: [CH]=C(C#CC)C=CF + [H] (hydrogen atom), 114.5
C-H: [CH2]C#CC(=C)C=CF + [H] (hydrogen atom), 88.6
C-H: C=C([C]=CF)C#CC + [H] (hydrogen atom), 108.0
C-H: C=C(C#CC)C=[C]F + [H] (hydrogen atom), 113.7

### C=C(C#CC)C=CN

C-C: C=[C]C=CN + [C]#CC, 125.6
C-C: [C]#CC(=C)C=CN + [CH3] (methyl radical), 114.3
C-C: C=[C]C#CC + [CH]=CN, 107.8
C-N: [CH]=CC(=C)C#CC + [NH2] (amino radical), 104.3
C-H: [CH]=C(C#CC)C=CN + [H] (hydrogen atom), 113.4
C-H: [CH2]C#CC(=C)C=CN + [H] (hydrogen atom), 88.2
C-H: C=C([C]=CN)C#CC + [H] (hydrogen atom), 108.1
C-H: C=C(C#CC)C=[C]N + [H] (hydrogen atom), 108.3
N-H: C=C(C#CC)C=C[NH] + [H] (hydrogen atom), 82.7

### C=C(C)C(=C)C=CF

C-C: C=[C]C(=C)C=CF + [CH3] (methyl radical), 91.7
C-C: C=[C]C + C=[C]C=CF, 101.0
C-C: C=[C]C(=C)C + [CH]=CF, 107.1
C-F: [CH]=CC(=C)C(=C)C + [F] (fluorine atom), 123.9
C-H: [CH]=C(C)C(=C)C=CF + [H] (hydrogen atom), 111.4
C-H: [CH2]C(=C)C(=C)C=CF + [H] (hydrogen atom), 88.2
C-H: [CH]=C(C=CF)C(=C)C + [H] (hydrogen atom), 112.5
C-H: C=C(C)C(=C)[C]=CF + [H] (hydrogen atom), 104.3
C-H: C=C(C)C(=C)C=[C]F + [H] (hydrogen atom), 112.8

### C=C(C)C=CC(=C)C=O

C-C: C=[C]C=CC(=C)C=O + [CH3] (methyl radical), 87.3
C-C: C=[C]C + [CH]=CC(=C)C=O, 114.5
C-C: [CH]=CC(=C)C + C=[C]C=O, 117.5
C-C: C=[C]C=CC(=C)C + [CH]=O (formyl radical), 83.5
C-H: [CH]=C(C)C=CC(=C)C=O + [H] (hydrogen atom), 112.9
C-H: [CH2]C(=C)C=CC(=C)C=O + [H] (hydrogen atom), 90.9
C-H: C=C(C)[C]=CC(=C)C=O + [H] (hydrogen atom), 104.0
C-H: C=C(C)C=[C]C(=C)C=O + [H] (hydrogen atom), 101.9
C-H: [CH]=C(C=O)C=CC(=C)C + [H] (hydrogen atom), 112.7
C-H: C=C(C)C=CC(=C)[C]=O + [H] (hydrogen atom), 90.3